Conformers (calculated, gas phase, atoms numbered as in the SMILES, hydrogens last, ±0.004 eV)

CN(C)C[C@@H]1CC[C@@H](CCO)O[C@H]1NCc1nccs1:

{"conformer": "1", "shape": "C1-N2-C4-C5 72°; N2-C4-C5-C6 -170°; C7-C8-C9-C10 -176°; C8-C9-C10-O11 65°; C9-C10-O11-H39 -176°; C4 on C5 equatorial; C9 on C8 equatorial; N14 on C13 equatorial; hydrogen bond N14-H···N2 2.06 Å", "energy_above_the_lowest_ev": 0.000}
{"conformer": "2", "shape": "C1-N2-C4-C5 128°; N2-C4-C5-C6 63°; C7-C8-C9-C10 179°; C8-C9-C10-O11 62°; C9-C10-O11-H39 -85°; C4 on C5 equatorial; C9 on C8 equatorial; N14 on C13 equatorial", "energy_above_the_lowest_ev": 0.010}
{"conformer": "3", "shape": "C1-N2-C4-C5 -66°; N2-C4-C5-C6 -52°; C7-C8-C9-C10 56°; C8-C9-C10-O11 65°; C9-C10-O11-H39 -34°; C4 on C5 equatorial; C9 on C8 equatorial; N14 on C13 equatorial; hydrogen bond O11-H···O12 1.99 Å", "energy_above_the_lowest_ev": 0.066}
{"conformer": "4", "shape": "C1-N2-C4-C5 114°; N2-C4-C5-C6 65°; C7-C8-C9-C10 -176°; C8-C9-C10-O11 176°; C9-C10-O11-H39 67°; C4 on C5 equatorial; C9 on C8 equatorial; N14 on C13 equatorial", "energy_above_the_lowest_ev": 0.088}
{"conformer": "5", "shape": "C1-N2-C4-C5 171°; N2-C4-C5-C6 -51°; C7-C8-C9-C10 -177°; C8-C9-C10-O11 62°; C9-C10-O11-H39 66°; C4 on C5 equatorial; C9 on C8 equatorial; N14 on C13 equatorial", "energy_above_the_lowest_ev": 0.096}

CN(C)C[C@@H]1CC[C@H](CCO)O[C@@H]1NCc1nccs1:

{"conformer": "1", "shape": "C1-N2-C4-C5 -172°; N2-C4-C5-C6 -176°; C7-C8-C9-C10 -64°; C8-C9-C10-O11 -68°; C9-C10-O11-H39 41°; C4 on C5 axial; C9 on C8 equatorial; N14 on C13 equatorial; hydrogen bond O11-H···O12 1.92 Å; hydrogen bond N14-H···N2 2.08 Å", "energy_above_the_lowest_ev": 0.000}
{"conformer": "2", "shape": "C1-N2-C4-C5 66°; N2-C4-C5-C6 -178°; C7-C8-C9-C10 -98°; C8-C9-C10-O11 50°; C9-C10-O11-H39 -70°; C4 on C5 axial; C9 on C8 equatorial; N14 on C13 equatorial; hydrogen bond O11-H···O12 2.10 Å; hydrogen bond N14-H···N2 2.08 Å", "energy_above_the_lowest_ev": 0.098}
{"conformer": "3", "shape": "C1-N2-C4-C5 -168°; N2-C4-C5-C6 -172°; C7-C8-C9-C10 -69°; C8-C9-C10-O11 -176°; C9-C10-O11-H39 -61°; C4 on C5 axial; C9 on C8 equatorial; N14 on C13 equatorial; hydrogen bond N14-H···N2 2.06 Å", "energy_above_the_lowest_ev": 0.099}
{"conformer": "4", "shape": "C1-N2-C4-C5 -163°; N2-C4-C5-C6 -167°; C7-C8-C9-C10 61°; C8-C9-C10-O11 64°; C9-C10-O11-H39 -67°; C4 on C5 axial; C9 on C8 equatorial; N14 on C13 equatorial; hydrogen bond N14-H···N2 2.07 Å", "energy_above_the_lowest_ev": 0.128}
{"conformer": "5", "shape": "C1-N2-C4-C5 -65°; N2-C4-C5-C6 -48°; C7-C8-C9-C10 172°; C8-C9-C10-O11 -66°; C9-C10-O11-H39 -66°; C4 on C5 axial; C9 on C8 equatorial; N14 on C13 equatorial", "energy_above_the_lowest_ev": 0.150}